Relaxed molecules: computed positions (Å); atoms in the order of the SMILES, hydrogens last

**CC(C)[C@H]1C(=O)OC[C@@H]1c1ccncc1**

atom	x (Å)	y (Å)	z (Å)
C1	1.791	1.224	-0.863
C2	1.184	0.101	-1.696
C3	2.014	-1.173	-1.581
C4	-0.286	-0.120	-1.341
C5	-0.995	-1.024	-2.338
O6	-0.781	-1.136	-3.509
O7	-1.966	-1.733	-1.707
C8	-2.014	-1.362	-0.324
C9	-0.635	-0.781	-0.004
C10	-0.630	0.098	1.213
C11	-1.341	1.296	1.268
C12	-1.301	2.055	2.430
N13	-0.614	1.711	3.523
C14	0.060	0.562	3.467
C15	0.080	-0.268	2.351
H16	1.218	2.146	-0.959
H17	2.813	1.425	-1.182
H18	1.819	0.958	0.195
H19	1.183	0.403	-2.745
H20	2.140	-1.472	-0.539
H21	3.008	-1.004	-1.992
H22	1.563	-1.999	-2.129
H23	-0.805	0.844	-1.403
H24	-2.253	-2.252	0.252
H25	-2.800	-0.618	-0.184
H26	0.050	-1.614	0.163
H27	-1.919	1.648	0.423
H28	-1.847	2.987	2.486
H29	0.613	0.290	4.356
H30	0.651	-1.187	2.371

Double bond: C5=O6
Aromatic bonds: C10:C11, C10:C15, C11:C12, C12:N13, N13:C14, C14:C15

**Cl/C=C/C=C\C1CCC1**

atom	x (Å)	y (Å)	z (Å)
Cl1	4.110	2.037	-1.952
C2	2.626	2.422	-1.165
C3	1.744	1.489	-0.797
C4	0.504	1.835	-0.128
C5	-0.438	0.966	0.276
C6	-0.426	-0.511	0.131
C7	-1.704	-1.208	-0.405
C8	-1.440	-2.360	0.586
C9	-0.580	-1.379	1.409
H10	2.485	3.479	-0.995
H11	1.967	0.452	-1.004
H12	0.341	2.891	0.058
H13	-1.314	1.372	0.774
H14	0.438	-0.856	-0.436
H15	-1.751	-1.430	-1.469
H16	-2.589	-0.639	-0.117
H17	-0.826	-3.135	0.132
H18	-2.294	-2.823	1.073
H19	-1.183	-0.853	2.150
H20	0.328	-1.746	1.882

Double bonds: C2=C3, C4=C5

**COc1ccc([C@H](N)CCC#N)cc1**

atom	x (Å)	y (Å)	z (Å)
C1	-0.592	-2.452	3.744
O2	0.103	-2.721	2.543
C3	-0.059	-1.833	1.527
C4	-0.849	-0.691	1.598
C5	-0.940	0.148	0.486
C6	-0.256	-0.128	-0.689
C7	-0.320	0.820	-1.860
N8	-0.505	0.070	-3.103
C9	0.972	1.627	-1.995
C10	1.314	2.442	-0.748
C11	0.254	3.389	-0.400
N12	-0.606	4.119	-0.143
C13	0.533	-1.284	-0.744
C14	0.631	-2.128	0.347
H15	-0.284	-1.497	4.173
H16	-1.671	-2.445	3.582
H17	-0.334	-3.255	4.426
H18	-1.398	-0.444	2.494
H19	-1.555	1.037	0.548
H20	-1.137	1.525	-1.665
H21	-1.353	-0.479	-3.051
H22	-0.613	0.709	-3.880
H23	1.792	0.937	-2.196
H24	0.885	2.296	-2.855
H25	1.464	1.779	0.105
H26	2.235	3.003	-0.899
H27	1.056	-1.523	-1.659
H28	1.232	-3.024	0.312

Triple bond: C11#N12
Aromatic bonds: C3:C4, C3:C14, C4:C5, C5:C6, C6:C13, C13:C14

**C=C(/C=C\c1ccc(Cl)cc1)c1ccc(F)cc1**

atom	x (Å)	y (Å)	z (Å)
C1	-1.524	2.652	-1.812
C2	-0.887	1.952	-0.857
C3	0.231	2.585	-0.140
C4	1.290	2.020	0.472
C5	1.669	0.603	0.515
C6	2.190	0.065	1.695
C7	2.520	-1.281	1.789
C8	2.344	-2.096	0.679
Cl9	2.739	-3.777	0.787
C10	1.870	-1.580	-0.522
C11	1.543	-0.234	-0.597
C12	-1.359	0.594	-0.488
C13	-1.755	-0.315	-1.471
C14	-2.200	-1.588	-1.136
C15	-2.243	-1.941	0.199
F16	-2.656	-3.174	0.533
C17	-1.867	-1.067	1.205
C18	-1.424	0.199	0.850
H19	-1.196	3.646	-2.082
H20	-2.381	2.247	-2.328
H21	0.180	3.668	-0.105
H22	1.955	2.692	1.003
H23	2.318	0.704	2.559
H24	2.907	-1.697	2.707
H25	1.762	-2.227	-1.378
H26	1.187	0.174	-1.532
H27	-1.685	-0.033	-2.513
H28	-2.494	-2.302	-1.890
H29	-1.917	-1.383	2.236
H30	-1.116	0.890	1.623

Double bonds: C1=C2, C3=C4
Aromatic bonds: C5:C6, C5:C11, C6:C7, C7:C8, C8:C10, C10:C11, C12:C13, C12:C18, C13:C14, C14:C15, C15:C17, C17:C18

**NC[C@H](Br)COC(F)(F)F**

atom	x (Å)	y (Å)	z (Å)
N1	-1.211	-1.548	-0.966
C2	0.006	-1.706	-0.187
C3	0.012	-0.776	1.011
Br4	-1.450	-1.234	2.222
C5	-0.164	0.681	0.651
O6	1.010	1.027	-0.111
C7	1.037	2.283	-0.570
F8	0.018	2.553	-1.390
F9	0.986	3.188	0.414
F10	2.164	2.458	-1.237
H11	-1.112	-1.988	-1.869
H12	-1.990	-1.990	-0.497
H13	0.852	-1.417	-0.812
H14	0.186	-2.725	0.169
H15	0.917	-0.916	1.596
H16	-0.212	1.300	1.544
H17	-1.051	0.813	0.036

**C[C@](N)(C#N)C(N)=O**

atom	x (Å)	y (Å)	z (Å)
C1	0.394	-1.479	-0.299
C2	0.063	-0.142	0.366
N3	1.243	0.716	0.333
C4	-0.400	-0.386	1.749
N5	-0.667	-0.556	2.861
C6	-1.105	0.484	-0.426
N7	-0.731	1.453	-1.283
O8	-2.236	0.070	-0.290
H9	1.167	-1.996	0.267
H10	0.750	-1.292	-1.309
H11	-0.496	-2.102	-0.334
H12	2.058	0.190	0.625
H13	1.142	1.486	0.983
H14	-1.422	1.851	-1.892
H15	0.239	1.704	-1.352

Double bond: C6=O8
Triple bond: C4#N5